Computed positions (nm) and forces (kJ/mol/nm, ±9), distorted molecules. Atoms in the order of the SMILES, hydrogens last

# CO[C@](O)(CC(C)C)C(F)(F)F

Energy above the relaxed shape: 145.1 kJ/mol

atom x y z Fx Fy Fz
C1 0.1005 0.0156 0.2328 1332 1291 173
O2 -0.0169 0.0704 0.1785 -614 -1277 -1649
C3 -0.0852 -0.0234 0.0896 -696 -74 4298
O4 -0.1273 -0.1412 0.1799 -836 3244 -507
C5 -0.0161 -0.0798 -0.0246 776 -2286 -923
C6 0.0234 0.0064 -0.1441 1573 944 2161
C7 0.0785 -0.0810 -0.2510 3667 3434 -713
C8 0.1226 0.1232 -0.1037 39 -5316 4778
C9 -0.2094 0.0549 0.0550 -2011 677 -1015
F10 -0.1842 0.1744 0.0013 591 -71 -71
F11 -0.2886 -0.0088 -0.0348 677 -202 264
F12 -0.2888 0.0798 0.1588 226 -289 651
H13 0.1860 0.0109 0.1633 -460 149 -94
H14 0.0889 -0.0806 0.2748 -487 -1001 399
H15 0.1289 0.0854 0.3118 3 -161 -48
H16 -0.1851 -0.0912 0.2475 1257 -1326 -1274
H17 -0.0866 -0.1606 -0.0600 716 700 210
H18 0.0715 -0.1355 0.0161 -394 365 -347
H19 -0.0642 0.0525 -0.1766 -1436 704 -872
H20 0.0083 -0.1414 -0.2852 -2952 -2870 -1483
H21 0.1062 -0.0113 -0.3381 -187 -1063 992
H22 0.1694 -0.1379 -0.2254 -388 298 172
H23 0.2184 0.0674 -0.0659 -1332 907 -660
H24 0.0896 0.1764 -0.0134 -124 273 -779
H25 0.1512 0.1736 -0.1825 1058 2950 -3661

# C/N=C/C=C\C(C)C

Energy above the relaxed shape: 25.3 kJ/mol

atom x y z Fx Fy Fz
C1 -0.0270 -0.3429 0.1699 362 -1131 920
N2 -0.0365 -0.2877 0.0394 -516 -1264 -9
C3 -0.0187 -0.1642 0.0302 -45 1306 -734
C4 -0.0321 -0.1006 -0.0987 128 818 -1638
C5 -0.0148 0.0311 -0.1277 1 -1312 1672
C6 0.0169 0.1361 -0.0270 921 1224 -212
C7 0.1534 0.2084 -0.0655 -1738 -514 -76
C8 -0.0963 0.2380 -0.0221 437 1450 -1471
H9 0.0524 -0.4182 0.1714 -44 -5 -98
H10 -0.1172 -0.3973 0.2018 72 297 -386
H11 -0.0017 -0.2715 0.2476 -34 404 193
H12 0.0040 -0.1005 0.1142 111 120 559
H13 -0.0558 -0.1671 -0.1827 49 120 467
H14 -0.0282 0.0659 -0.2272 -81 155 -760
H15 0.0281 0.0985 0.0741 74 -388 -3
H16 0.2331 0.1351 -0.0686 240 115 138
H17 0.1395 0.2504 -0.1655 181 8 24
H18 0.1710 0.2906 0.0034 259 -121 71
H19 -0.1103 0.2870 -0.1246 58 -759 1148
H20 -0.0722 0.3220 0.0438 27 -207 99
H21 -0.1899 0.1960 0.0090 -460 -314 95

# CONC(=O)NCO

Energy above the relaxed shape: 50.6 kJ/mol

atom x y z Fx Fy Fz
C1 0.1983 -0.0958 -0.1625 -19 -14 -7
O2 0.1201 0.0211 -0.1400 -3 -8 -9
N3 0.1325 0.0572 -0.0044 18 6 6
C4 0.0107 0.0776 0.0611 8 -1 20
O5 0.0077 0.1395 0.1661 26 2 2
N6 -0.0978 0.0200 0.0049 -168 174 256
C7 -0.2208 0.0196 0.0805 -671 2932 732
O8 -0.2125 -0.0556 0.1985 -29 291 -176
H9 0.3035 -0.0761 -0.1426 7 1 4
H10 0.1639 -0.1777 -0.0995 8 10 -3
H11 0.1845 -0.1203 -0.2674 -2 2 2
H12 0.1915 0.1389 0.0042 1 5 0
H13 -0.0853 -0.0376 -0.0762 -37 -4 -56
H14 -0.2525 0.1437 0.1071 901 -3549 -807
H15 -0.2977 -0.0257 0.0189 -47 166 49
H16 -0.1515 -0.0080 0.2560 5 -14 -10

# CC(=O)O[C@H](N)COC(F)(F)F

Energy above the relaxed shape: 93.7 kJ/mol

atom x y z Fx Fy Fz
C1 -0.2660 0.1663 0.0389 -20 10 3
C2 -0.1242 0.1714 -0.0090 31 -58 -11
O3 -0.0628 0.2718 -0.0355 -5 34 4
O4 -0.0717 0.0479 -0.0196 -66 64 11
C5 0.0673 0.0443 -0.0605 44 -40 83
N6 0.0887 0.0724 -0.1982 -1 6 -6
C7 0.1145 -0.0955 -0.0295 116 -550 308
O8 0.1038 -0.1139 0.1120 -98 -245 1815
C9 0.1311 -0.2373 0.1708 1057 557 -13339
F10 0.1212 -0.2391 0.2864 -717 -126 8400
F11 0.2566 -0.2751 0.1227 -535 101 1343
F12 0.0502 -0.3296 0.1044 181 287 1401
H13 -0.3051 0.2671 0.0468 3 -13 1
H14 -0.3260 0.1081 -0.0308 8 -1 6
H15 -0.2700 0.1164 0.1355 -1 7 -13
H16 0.1212 0.1172 -0.0005 -12 2 -3
H17 0.0326 0.0129 -0.2576 -3 -9 2
H18 0.0667 0.1689 -0.2181 1 -8 4
H19 0.2181 -0.1057 -0.0608 -2 -13 -8
H20 0.0524 -0.1687 -0.0813 18 -3 -2

# C/C(=C/C1CC1)Oc1ccccc1

Energy above the relaxed shape: 560.6 kJ/mol

atom x y z Fx Fy Fz
C1 0.1645 0.1541 -0.1432 9454 -9941 23232
C2 0.0614 0.1319 -0.0424 -129 -2523 -7575
C3 0.0415 0.1822 0.0683 -2538 2173 7665
C4 -0.0854 0.1414 0.1497 3616 4280 1912
C5 -0.0606 0.1412 0.3012 -3572 -10 -2032
C6 -0.1302 0.2646 0.2514 -3510 -6785 -1131
O7 -0.0442 0.0556 -0.1041 146 949 483
C8 -0.0203 -0.0732 -0.1152 703 -6302 140
C9 0.0750 -0.1555 -0.0382 -1895 2461 -1095
C10 0.0847 -0.2964 -0.0523 689 3545 788
C11 0.0092 -0.3599 -0.1399 -2022 -2142 -2126
C12 -0.0930 -0.2904 -0.2132 96 -4551 -2085
C13 -0.1026 -0.1587 -0.2048 336 4251 1282
H14 0.2480 0.2112 -0.0860 -1208 -480 -1331
H15 0.1487 0.1824 -0.2152 -5774 9567 -22088
H16 0.2203 0.0548 -0.1663 -962 1165 542
H17 0.1122 0.2532 0.1196 -765 -887 -752
H18 -0.1607 0.0832 0.1070 -777 -687 -472
H19 -0.1283 0.0724 0.3455 -86 -429 818
H20 0.0291 0.1541 0.3452 2888 -1 910
H21 -0.0909 0.3532 0.2535 2479 4461 -320
H22 -0.2401 0.2612 0.2630 779 265 76
H23 0.1332 -0.0975 0.0311 433 -292 337
H24 0.1611 -0.3411 0.0029 909 -907 716
H25 0.0296 -0.4668 -0.1555 -500 484 -41
H26 -0.1584 -0.3554 -0.2992 1742 1975 2602
H27 -0.1756 -0.1069 -0.2620 -532 362 -458

# O=C(/C=C\[C@H](O)F)Oc1ccccc1

Energy above the relaxed shape: 48.8 kJ/mol

atom x y z Fx Fy Fz
O1 -0.0587 0.1113 -0.0024 401 440 -667
C2 0.0513 0.0814 -0.0439 10 -285 448
C3 0.1441 0.1543 -0.1365 -3560 646 646
C4 0.0962 0.2499 -0.2167 1506 415 -1225
C5 -0.0456 0.2892 -0.2507 106 1379 617
O6 -0.1180 0.3397 -0.1436 244 -615 -509
F7 -0.1047 0.1817 -0.3088 -577 -692 -154
O8 0.1120 -0.0307 -0.0016 922 -1 -453
C9 0.0447 -0.1173 0.0804 -925 -1112 1047
C10 0.0871 -0.1332 0.2135 324 1087 -1625
C11 0.0222 -0.2236 0.2935 -1294 -385 -2264
C12 -0.0836 -0.2985 0.2408 -263 -326 543
C13 -0.1264 -0.2824 0.1080 -791 -1448 1517
C14 -0.0619 -0.1943 0.0291 888 2276 -2883
H15 0.2438 0.1328 -0.1276 2068 -480 62
H16 0.1729 0.3005 -0.2802 -695 -323 572
H17 -0.0460 0.3693 -0.3250 153 -172 70
H18 -0.1132 0.2706 -0.0758 -117 13 235
H19 0.1690 -0.0700 0.2471 -146 -234 105
H20 0.0532 -0.2351 0.3896 629 -414 2477
H21 -0.1356 -0.3703 0.3060 294 388 -393
H22 -0.2106 -0.3439 0.0740 433 415 -44
H23 -0.0914 -0.1720 -0.0803 387 -570 1876